Proton affinities of CCc1cc2ccc(S)cc2o1, calculated (gas phase, 298.15 K, ±0.5 kcal/mol)

ion formed: atom, proton affinity (kcal/mol)
- CCc1cc2ccc([SH2+])cc2o1: S, 194.9